# Bond dissociation enthalpies, calculated (gas phase, 298.15 K, machine-learned potential, ±2 kJ/mol)

## CC(N=[N+]=[N-])Oc1ccccc1

| bond | radicals formed | bond dissociation enthalpy (kJ/mol) |
| --- | --- | --- |
| C-C | methyl radical ([CH3]) + [N-]=[N+]=N[CH]Oc1ccccc1 | 356.9 |
| C-N | C[CH]Oc1ccccc1 + [N]=[N+]=[N-] | 305.6 |
| C-O | C[CH]N=[N+]=[N-] + phenoxy radical ([O]c1ccccc1) | 260.0 |
| C-O | CC([O])N=[N+]=[N-] + phenyl radical ([c]1ccccc1) | 425.5 |
| C-H | [CH2]C(N=[N+]=[N-])Oc1ccccc1 + hydrogen atom ([H]) | 434.2 |
| C-H | C[C](N=[N+]=[N-])Oc1ccccc1 + hydrogen atom ([H]) | 385.8 |
| C-H | CC(N=[N+]=[N-])Oc1[c]cccc1 + hydrogen atom ([H]) | 472.6 |
| C-H | CC(N=[N+]=[N-])Oc1c[c]ccc1 + hydrogen atom ([H]) | 471.7 |
| C-H | CC(N=[N+]=[N-])Oc1cc[c]cc1 + hydrogen atom ([H]) | 475.6 |

## CC(N=[N+]=[N-])[Si](C)(C)C

| bond | radicals formed | bond dissociation enthalpy (kJ/mol) |
| --- | --- | --- |
| C-C | methyl radical ([CH3]) + C[Si](C)(C)[CH]N=[N+]=[N-] | 322.7 |
| C-N | C[CH][Si](C)(C)C + [N]=[N+]=[N-] | 285.9 |
| C-Si | C[CH]N=[N+]=[N-] + C[Si](C)C | 327.1 |
| C-Si | CC(N=[N+]=[N-])[Si](C)C + methyl radical ([CH3]) | 387.0 |
| C-H | [CH2]C(N=[N+]=[N-])[Si](C)(C)C + hydrogen atom ([H]) | 415.7 |
| C-H | C[C](N=[N+]=[N-])[Si](C)(C)C + hydrogen atom ([H]) | 357.2 |
| C-H | [CH2][Si](C)(C)C(C)N=[N+]=[N-] + hydrogen atom ([H]) | 423.1 |

## CC(N=[N+]=[N-])c1ccc(C(F)(F)F)cc1

| bond | radicals formed | bond dissociation enthalpy (kJ/mol) |
| --- | --- | --- |
| C-C | methyl radical ([CH3]) + [N-]=[N+]=N[CH]c1ccc(C(F)(F)F)cc1 | 300.0 |
| C-N | C[CH]c1ccc(C(F)(F)F)cc1 + [N]=[N+]=[N-] | 251.2 |
| C-C | C[CH]N=[N+]=[N-] + FC(F)(F)c1cc[c]cc1 | 391.5 |
| C-C | CC(N=[N+]=[N-])c1cc[c]cc1 + F[C](F)F | 462.3 |
| C-F | CC(N=[N+]=[N-])c1ccc([C](F)F)cc1 + fluorine atom ([F]) | 497.9 |
| C-H | [CH2]C(N=[N+]=[N-])c1ccc(C(F)(F)F)cc1 + hydrogen atom ([H]) | 431.7 |
| C-H | C[C](N=[N+]=[N-])c1ccc(C(F)(F)F)cc1 + hydrogen atom ([H]) | 350.0 |
| C-H | CC(N=[N+]=[N-])c1[c]cc(C(F)(F)F)cc1 + hydrogen atom ([H]) | 474.3 |
| C-H | CC(N=[N+]=[N-])c1c[c]c(C(F)(F)F)cc1 + hydrogen atom ([H]) | 477.8 |

## CC(N=[N+]=[N-])c1ccc(F)cc1

| bond | radicals formed | bond dissociation enthalpy (kJ/mol) |
| --- | --- | --- |
| C-C | methyl radical ([CH3]) + [N-]=[N+]=N[CH]c1ccc(F)cc1 | 302.8 |
| C-N | C[CH]c1ccc(F)cc1 + [N]=[N+]=[N-] | 254.7 |
| C-C | C[CH]N=[N+]=[N-] + Fc1cc[c]cc1 | 393.9 |
| C-F | CC(N=[N+]=[N-])c1cc[c]cc1 + fluorine atom ([F]) | 529.6 |
| C-H | [CH2]C(N=[N+]=[N-])c1ccc(F)cc1 + hydrogen atom ([H]) | 431.0 |
| C-H | C[C](N=[N+]=[N-])c1ccc(F)cc1 + hydrogen atom ([H]) | 353.0 |
| C-H | CC(N=[N+]=[N-])c1[c]cc(F)cc1 + hydrogen atom ([H]) | 473.3 |
| C-H | CC(N=[N+]=[N-])c1c[c]c(F)cc1 + hydrogen atom ([H]) | 482.0 |